# Enthalpies of isomers of C6H7NO, calculated (isolated molecules, 298.15 K, ±1.5 kJ/mol)

| isomer | ΔH relative to the lowest isomer listed (kJ/mol) |
| --- | --- |
| C#C[C@@H]1C[C@H]1C(N)=O | 60.2 |
| N#CC[C@@H]1C[C@H]1C=O | 0.0 |
| N#C/C=C\[C@@H]1C[C@@H]1O | 48.9 |